**Bond dissociation enthalpies, computed (gas phase, 298.15 K, machine-learned potential, ±0.5 kcal/mol)**

**CC(C#N)CCC(N)=O**

bond: radicals formed; bond dissociation enthalpy (kcal/mol)
C-C: [CH3] + N#C[CH]CCC(N)=O; 83.3
C-C: C[CH]CCC(N)=O + [C]#N; 121.8
C-C: C[CH]C#N + [CH2]CC(N)=O; 83.4
C-C: [CH2]C(C)C#N + [CH2]C(N)=O; 89.8
C-C: [CH2]CC(C)C#N + N[C]=O; 89.2
C-N: CC(C#N)CC[C]=O + [NH2]; 100.2
C-H: [CH2]C(C#N)CCC(N)=O + [H]; 103.1
C-H: C[C](C#N)CCC(N)=O + [H]; 90.1
C-H: CC(C#N)[CH]CC(N)=O + [H]; 101.0
C-H: CC(C#N)C[CH]C(N)=O + [H]; 95.3
N-H: CC(C#N)CCC([NH])=O + [H]; 113.0

**CC(C#N)CCC1CC1**

C-C: [CH3] + N#C[CH]CCC1CC1; 82.3
C-C: C[CH]CCC1CC1 + [C]#N; 120.0
C-C: C[CH]C#N + [CH2]CC1CC1; 81.7
C-C: [CH2]C(C)C#N + [CH2]C1CC1; 88.4
C-C: [CH2]CC(C)C#N + [CH]1CC1; 98.7
C-H: [CH2]C(C#N)CCC1CC1 + [H]; 103.0
C-H: C[C](C#N)CCC1CC1 + [H]; 90.1
C-H: CC(C#N)[CH]CC1CC1 + [H]; 99.9
C-H: CC(C#N)C[CH]C1CC1 + [H]; 97.0
C-H: CC(C#N)CC[C]1CC1 + [H]; 105.6
C-H: CC(C#N)CCC1[CH]C1 + [H]; 108.2

**CC(C#N)CCC=O**

C-C: [CH3] + N#C[CH]CCC=O; 83.1
C-C: C[CH]CCC=O + [C]#N; 120.5
C-C: C[CH]C#N + [CH2]CC=O; 82.2
C-C: [CH2]C(C)C#N + [CH2]C=O; 85.4
C-C: [CH2]CC(C)C#N + [CH]=O; 84.8
C-H: [CH2]C(C#N)CCC=O + [H]; 103.2
C-H: C[C](C#N)CCC=O + [H]; 90.3
C-H: CC(C#N)[CH]CC=O + [H]; 101.0
C-H: CC(C#N)C[CH]C=O + [H]; 92.0
C-H: CC(C#N)CC[C]=O + [H]; 90.1

**CC(C#N)CCCN**

C-C: [CH3] + N#C[CH]CCCN; 82.1
C-C: C[CH]CCCN + [C]#N; 120.8
C-C: C[CH]C#N + [CH2]CCN; 82.2
C-C: [CH2]C(C)C#N + [CH2]CN; 91.9
C-C: [CH2]CC(C)C#N + [CH2]N; 82.9
C-N: [CH2]CCC(C)C#N + [NH2]; 86.2
C-H: [CH2]C(C#N)CCCN + [H]; 103.0
C-H: C[C](C#N)CCCN + [H]; 89.9
C-H: CC(C#N)[CH]CCN + [H]; 99.5
C-H: CC(C#N)C[CH]CN + [H]; 99.2
C-H: CC(C#N)CC[CH]N + [H]; 92.0
N-H: CC(C#N)CCC[NH] + [H]; 99.8

**CC(C#N)CCCO**

C-C: [CH3] + N#C[CH]CCCO; 81.9
C-C: C[CH]CCCO + [C]#N; 120.5
C-C: C[CH]C#N + [CH2]CCO; 82.2
C-C: [CH2]C(C)C#N + [CH2]CO; 91.8
C-C: [CH2]CC(C)C#N + [CH2]O; 87.1
C-O: [CH2]CCC(C)C#N + [OH]; 94.7
C-H: [CH2]C(C#N)CCCO + [H]; 103.2
C-H: C[C](C#N)CCCO + [H]; 90.2
C-H: CC(C#N)[CH]CCO + [H]; 99.4
C-H: CC(C#N)C[CH]CO + [H]; 99.5
C-H: CC(C#N)CC[CH]O + [H]; 94.6
O-H: CC(C#N)CCC[O] + [H]; 105.5

**CC(C#N)CCF**

C-C: [CH3] + N#C[CH]CCF; 83.0
C-C: C[CH]CCF + [C]#N; 119.7
C-C: C[CH]C#N + [CH2]CF; 82.4
C-C: [CH2]C(C)C#N + [CH2]F; 93.6
C-F: [CH2]CC(C)C#N + [F]; 113.1
C-H: [CH2]C(C#N)CCF + [H]; 103.1
C-H: C[C](C#N)CCF + [H]; 90.7
C-H: CC(C#N)[CH]CF + [H]; 102.1
C-H: CC(C#N)C[CH]F + [H]; 100.1

**CC(C#N)CCS**

C-C: [CH3] + N#C[CH]CCS; 83.0
C-C: C[CH]CCS + [C]#N; 120.0
C-C: C[CH]C#N + [CH2]CS; 80.9
C-C: [CH2]C(C)C#N + [CH2]S; 85.3
C-S: [CH2]CC(C)C#N + [SH]; 75.1
C-H: [CH2]C(C#N)CCS + [H]; 103.0
C-H: C[C](C#N)CCS + [H]; 91.1
C-H: CC(C#N)[CH]CS + [H]; 99.4
C-H: CC(C#N)C[CH]S + [H]; 94.4
S-H: CC(C#N)CC[S] + [H]; 87.0

**CC(C)C(C)CCBr**

C-C: [CH3] + C[CH]C(C)CCBr; 87.2
C-C: C[CH]C + C[CH]CCBr; 84.9
C-C: CC(C)[CH]CCBr + [CH3]; 87.2
C-C: C[CH]C(C)C + [CH2]CBr; 84.7
C-C: [CH2]C(C)C(C)C + [CH2]Br; 89.5
C-Br: [CH2]CC(C)C(C)C + [Br]; 71.6
C-H: [CH2]C(C)C(C)CCBr + [H]; 101.2
C-H: C[C](C)C(C)CCBr + [H]; 95.6
C-H: C[C](CCBr)C(C)C + [H]; 96.6
C-H: [CH2]C(CCBr)C(C)C + [H]; 100.9
C-H: CC(C)C(C)[CH]CBr + [H]; 95.3
C-H: CC(C)C(C)C[CH]Br + [H]; 98.2